## Reaction enthalpies from bond strengths, computed (gas phase, 298.15 K, bond dissociation enthalpies in kcal/mol, machine-learned potential, ±0.6 kcal/mol)

CC(=O)COP(=O)(O)OP(=O)(O)O + F (hydrogen fluoride) → CC(=O)CF + O=P(O)(O)OP(=O)(O)O: ΔH 7.4 kcal/mol
  broken: C-O in CC(=O)COP(=O)(O)OP(=O)(O)O 95.5, F-H in F (hydrogen fluoride) 136.3
  formed: C-F in CC(=O)CF 104.7, O-H in O=P(O)(O)OP(=O)(O)O 119.7

CP(C)CC(=O)C=CO + CCl (chloromethane) → CO (methanol) + CP(C)CC(=O)C=CCl: ΔH 17.3 kcal/mol
  broken: O-C in CP(C)CC(=O)C=CO 120.0, C-Cl in CCl (chloromethane) 83.6
  formed: O-C in CO (methanol) 91.8, C-Cl in CP(C)CC(=O)C=CCl 94.5